Computed vibrations (isolated molecules, harmonic):

C[S@](=O)/N=C\C=C/CCl, C5H8ClNOS

Vibrational wavenumbers, cm⁻¹: 27, 38, 55, 136, 211, 219, 235, 255, 314, 345, 426, 505, 550, 616, 683, 718, 720, 828, 933, 947, 962, 987, 998, 1030, 1122, 1140, 1214, 1280, 1285, 1333, 1388, 1444, 1459, 1466, 1503, 1626, 1682, 3055, 3102, 3121, 3163, 3168, 3178, 3182, 3227
Zero-point energy: 3.464 eV
Entropy at 298.15 K (vibrations below 60 cm^-1 counted as 60): 429.9 J/(mol K)
Rotational constants (GHz): 3.955, 0.388, 0.374

C[S@](=O)/N=C\C=C\CCl, C5H8ClNOS

Vibrational wavenumbers, cm⁻¹: 35, 48, 94, 118, 178, 219, 225, 281, 289, 347, 411, 454, 528, 629, 675, 717, 735, 843, 929, 958, 963, 988, 1018, 1099, 1130, 1140, 1208, 1274, 1316, 1324, 1334, 1407, 1458, 1466, 1490, 1638, 1690, 3055, 3090, 3091, 3150, 3163, 3164, 3176, 3218
Zero-point energy: 3.457 eV
Entropy at 298.15 K (vibrations below 60 cm^-1 counted as 60): 430.0 J/(mol K)
Rotational constants (GHz): 3.785, 0.376, 0.360

C[S@](=O)/N=C/C=C/CF, C5H8FNOS

Vibrational wavenumbers, cm⁻¹: 62, 68, 90, 156, 169, 213, 223, 306, 330, 343, 395, 445, 538, 681, 712, 726, 792, 950, 956, 972, 997, 1028, 1046, 1130, 1140, 1192, 1266, 1276, 1317, 1330, 1382, 1425, 1457, 1466, 1503, 1636, 1709, 3045, 3052, 3068, 3088, 3157, 3162, 3171, 3210
Zero-point energy: 3.495 eV
Entropy at 298.15 K (vibrations below 60 cm^-1 counted as 60): 421.5 J/(mol K)
Rotational constants (GHz): 4.468, 0.458, 0.433

C[S@](=O)/N=C/C=C\[N+](=O)[O-], C4H6N2O3S

Vibrational wavenumbers, cm⁻¹: 19, 37, 88, 124, 192, 210, 230, 294, 338, 357, 388, 454, 548, 598, 692, 703, 720, 823, 841, 936, 957, 971, 997, 1024, 1119, 1161, 1249, 1330, 1332, 1378, 1401, 1456, 1467, 1588, 1611, 1688, 3053, 3163, 3164, 3172, 3186, 3255
Zero-point energy: 2.995 eV
Entropy at 298.15 K (vibrations below 60 cm^-1 counted as 60): 427.7 J/(mol K)
Rotational constants (GHz): 3.220, 0.474, 0.432

C[S@](=O)/N=C/C=C\c1ccc(Cl)cc1, C10H10ClNOS

Vibrational wavenumbers, cm⁻¹: 28, 36, 54, 94, 113, 162, 203, 222, 254, 274, 309, 327, 335, 396, 411, 428, 473, 520, 553, 591, 640, 686, 709, 718, 781, 795, 820, 844, 867, 955, 969, 972, 986, 1001, 1034, 1036, 1106, 1122, 1128, 1144, 1201, 1213, 1253, 1311, 1330, 1334, 1361, 1424, 1446, 1456, 1465, 1529, 1604, 1618, 1644, 1671, 3051, 3100, 3154, 3161, 3170, 3182, 3190, 3199, 3214, 3217
Zero-point energy: 4.872 eV
Entropy at 298.15 K (vibrations below 60 cm^-1 counted as 60): 493.4 J/(mol K)
Rotational constants (GHz): 1.049, 0.219, 0.189

C[S@](=O)/N=C\C=C/c1ccc(Cl)cc1, C10H10ClNOS

Vibrational wavenumbers, cm⁻¹: 27, 37, 43, 88, 123, 153, 202, 222, 249, 270, 297, 315, 347, 376, 417, 444, 486, 551, 576, 619, 641, 665, 700, 716, 760, 796, 817, 846, 866, 958, 963, 972, 985, 996, 1013, 1034, 1090, 1121, 1125, 1137, 1199, 1214, 1256, 1311, 1332, 1333, 1382, 1424, 1444, 1458, 1466, 1528, 1604, 1622, 1644, 1663, 3054, 3117, 3155, 3162, 3175, 3184, 3192, 3214, 3215, 3225
Zero-point energy: 4.874 eV
Entropy at 298.15 K (vibrations below 60 cm^-1 counted as 60): 493.2 J/(mol K)
Rotational constants (GHz): 1.681, 0.179, 0.166